**Bonds broken and formed, calculated (gas phase, 298.15 K, bond dissociation enthalpies in kJ/mol, ±3 kJ/mol)**

CC(=O)Oc1cccc(C(F)(F)F)c1 + water (O) → CC(=O)Oc1cccc(O)c1 + fluoroform (FC(F)F); broken C-C in CC(=O)Oc1cccc(C(F)(F)F)c1 461, O-H in water (O) 496; formed C-O in CC(=O)Oc1cccc(O)c1 467, C-H in fluoroform (FC(F)F) 446; ΔH 957 - 913 = 44 kJ/mol